## Calculated reaction enthalpies from bond strengths (isolated molecules, 298.15 K, bond dissociation enthalpies in kcal/mol, from a machine-learned potential, ±0.6 kcal/mol)

COc1ccc(-c2ccccc2)cc1 + OO -> COc1ccc(-c2ccccc2O)cc1 + O; broken C-H in COc1ccc(-c2ccccc2)cc1 112.4, O-O in OO 50.1; formed C-O in COc1ccc(-c2ccccc2O)cc1 111.7, H-O in O 118.6; ΔH 162.5 - 230.3 = -67.8 kcal/mol